Calculated forces (meV/Å, ±9) and positions (Å), a distorted molecule. Atoms in the order of the SMILES, hydrogens last

**CC(=O)COC(C)=O**

Energy above the relaxed shape: 270 meV

Forces:
C1 837 -199 -569
C2 -1513 3062 -182
O3 384 -1176 45
C4 98 -2214 -128
O5 -947 201 -814
C6 2338 -361 578
C7 314 -1380 1761
O8 -1492 835 44
H9 679 -474 561
H10 -483 -321 -299
H11 -192 51 183
H12 -122 216 270
H13 336 620 126
H14 -137 954 -776
H15 360 306 -118
H16 -461 -119 -681

Positions:
C1 1.588 -1.141 -1.919
C2 0.721 -0.229 -1.185
O3 0.828 0.994 -1.222
C4 -0.461 -0.799 -0.448
O5 -1.179 0.102 0.335
C6 -0.554 0.564 1.406
C7 -1.306 1.700 2.034
O8 0.535 0.104 1.739
H9 2.184 -1.650 -1.196
H10 1.052 -1.911 -2.440
H11 2.245 -0.616 -2.613
H12 -0.078 -1.646 0.135
H13 -1.177 -1.280 -1.144
H14 -1.399 2.477 1.329
H15 -2.305 1.331 2.318
H16 -0.751 2.023 2.939